Conformers (calculated, isolated molecules, atoms numbered as in the SMILES, hydrogens last, machine-learned potential, ±0.1 kcal/mol):

CC(C)(C)c1cc(C=O)c(NC[C@H]2CCO[C@H]2Cl)cn1

conformer	shape	ΔE (kcal/mol)
1	C1-C2-C5-C6 0°; C6-C7-C8-O9 180°; C7-C10-N11-C12 174°; C10-N11-C12-C13 -76°; N11-C12-C13-C14 -175°; hydrogen bond N11-H···O9 1.94 Å	0.00
2	C1-C2-C5-C6 -122°; C6-C7-C8-O9 -180°; C7-C10-N11-C12 -173°; C10-N11-C12-C13 173°; N11-C12-C13-C14 -180°; hydrogen bond N11-H···O9 1.92 Å	0.68
3	C1-C2-C5-C6 121°; C6-C7-C8-O9 180°; C7-C10-N11-C12 -179°; C10-N11-C12-C13 166°; N11-C12-C13-C14 -180°; hydrogen bond N11-H···O9 1.92 Å	0.71
4	C1-C2-C5-C6 -1°; C6-C7-C8-O9 180°; C7-C10-N11-C12 172°; C10-N11-C12-C13 -92°; N11-C12-C13-C14 67°; hydrogen bond N11-H···O9 1.91 Å	1.41

CC(C)(C)c1cc(C=O)c(NC[C@H]2CCO[C@@H]2Cl)cn1

conformer	shape	ΔE (kcal/mol)
1	C1-C2-C5-C6 -121°; C6-C7-C8-O9 -180°; C7-C10-N11-C12 179°; C10-N11-C12-C13 -76°; N11-C12-C13-C14 -178°; hydrogen bond N11-H···O9 1.93 Å	0.00
2	C1-C2-C5-C6 -1°; C6-C7-C8-O9 -180°; C7-C10-N11-C12 174°; C10-N11-C12-C13 -72°; N11-C12-C13-C14 -178°; hydrogen bond N11-H···O9 1.93 Å	0.00
3	C1-C2-C5-C6 1°; C6-C7-C8-O9 178°; C7-C10-N11-C12 173°; C10-N11-C12-C13 176°; N11-C12-C13-C14 180°; hydrogen bond N11-H···O9 1.94 Å	0.60
4	C1-C2-C5-C6 -123°; C6-C7-C8-O9 -179°; C7-C10-N11-C12 -173°; C10-N11-C12-C13 -176°; N11-C12-C13-C14 69°; hydrogen bond N11-H···O9 1.94 Å	0.80
5	C1-C2-C5-C6 -121°; C6-C7-C8-O9 179°; C7-C10-N11-C12 165°; C10-N11-C12-C13 -88°; N11-C12-C13-C14 -49°; hydrogen bond N11-H···O9 1.90 Å	1.18